Reaction thermochemistry, calculated (isolated molecules, 298.15 K, machine-learned potential, ±3 kJ/mol)

reaction: type | heat of reaction (kJ/mol)
- CC(=O)NCC(=O)N(C)CBr + water, O ⇌ acetic acid, CC(=O)O + CN(CBr)C(=O)CN: hydrolysis of the C(=O)-N bond | 26.8
- CC(=O)NCC(=O)N(C)CBr + ammonia, N ⇌ CC(=O)NCC(=O)N(C)CN + hydrogen bromide, Br: exchange of bromine for amino | 12.1
- CC(=O)NCC(=O)N(C)CC(C)(C)C + methane, C ⇌ ethane, CC + CN(CC(C)(C)C)C(=O)CNC=O: exchange of groups with methane | 37.1
- CC(=O)NCC(=O)N(C)CC(C)(C)C + water, O ⇌ acetic acid, CC(=O)O + CN(CC(C)(C)C)C(=O)CN: hydrolysis of the C(=O)-N bond | 31.8
- CC(=O)NCC(=O)N(C)CC(F)(F)F + methane, C ⇌ CC(=O)NCC(=O)N(C)C + CC(F)(F)F: exchange of groups with methane | -0.9
- CC(=O)NCC(=O)N(C)CC(F)(F)F + water, O ⇌ acetic acid, CC(=O)O + CN(CC(F)(F)F)C(=O)CN: hydrolysis of the C(=O)-N bond | 28.8
- CC(=O)NCC(=O)N(C)CC(F)F + chlorine, ClCl ⇌ CC(=O)NCC(=O)N(C)CC(F)(F)Cl + hydrogen chloride, Cl: chlorination of a saturated carbon | -120.8
- CC(=O)NCC(=O)N(C)CC(F)F + methane, C ⇌ CC(=O)N(C)CC(F)F + N-methylacetamide, CNC(C)=O: exchange of groups with methane | 23.4